Calculated reaction energies (isolated molecules, 298.15 K, ±0.5 to 1 kcal/mol):

reaction	type	reaction enthalpy (kcal/mol)
COCCNC(=O)CC(=O)OC + C -> CCC(=O)NCCOC + COC=O	exchange of groups with methane	9.4
O=C(Cc1ccc([N+](=O)[O-])cc1)N=CC(F)F + O[N+](=O)[O-] -> O=C(Cc1ccc([N+](=O)[O-])c([N+](=O)[O-])c1)N=CC(F)F + O	nitration of the aromatic ring with nitric acid	-18.3
CSCB(C)C + ClCl -> CB(C)CSCCl + Cl	chlorination of a saturated carbon	-27.0
CCc1ccnc(OC)c1 + ClCl -> CCc1ccnc(OCCl)c1 + Cl	chlorination of a saturated carbon	-29.7